Computed geometry (isolated molecules, Å, at the energy minimum)

12
C4H3F2NO2
C 1.028 0.371 0.277
H -0.927 -1.700 -1.375
F 1.845 0.323 1.357
C 0.772 -1.011 -0.328
N -0.528 -0.963 -0.816
H -0.486 1.973 0.531
C -1.252 0.147 -0.414
C -0.368 0.896 0.591
O 1.533 -1.930 -0.418
O -2.367 0.432 -0.753
H 1.490 0.988 -0.498
F -0.740 0.474 1.845

Structure: O=C1NC(=O)[C@@H](F)[C@H]1F

23
C7H8F3NO4
F 2.317 1.555 0.519
H -0.392 1.867 1.299
N -0.911 -2.252 -0.336
H -1.370 -3.073 -0.697
H -0.455 -0.480 1.821
C 2.797 0.300 0.550
O -1.455 0.839 -1.711
C -0.569 -0.213 0.766
C -1.601 -1.188 0.216
C -1.012 1.239 0.658
O 1.854 -0.586 0.906
H -1.493 2.722 -0.827
O -2.801 -1.092 0.271
C -0.956 1.774 -0.765
O 1.272 -2.885 -0.733
C 0.459 -2.076 -0.385
H 0.879 -0.055 -0.851
F 3.766 0.248 1.438
H -2.033 1.292 1.039
H 0.073 1.966 -1.063
H -2.381 0.672 -1.514
F 3.301 0.059 -0.658
C 0.713 -0.634 0.057

Structure: O=C1NC(=O)[C@H](OC(F)(F)F)[C@H]1CCO

19
C6H5ClF3NO3
F 1.015 0.569 -2.482
C -0.490 1.167 1.397
O -0.492 2.315 1.740
Cl 2.020 -1.859 0.574
H -1.321 0.182 3.062
C -0.952 -1.115 1.446
N -0.967 0.091 2.123
F 1.540 2.377 -1.457
H -1.316 -0.873 -0.624
C 0.536 -1.902 -0.418
O -1.300 -2.175 1.892
H 0.098 -2.886 -0.290
F -0.083 2.384 -2.875
C 0.065 0.597 0.089
C 0.508 1.684 -1.932
H 1.153 0.633 0.155
H 0.835 -1.751 -1.450
O -0.405 1.402 -0.986
C -0.444 -0.840 0.035

Structure: O=C1NC(=O)[C@H](OC(F)(F)F)[C@H]1CCl

19
C6H5ClF3NO3
H 0.431 1.785 -0.392
C -1.021 0.796 -1.618
F 2.862 -1.197 1.080
C 0.557 -0.397 -0.259
O -1.645 1.666 -2.163
C -1.178 1.158 0.839
F 1.973 0.605 1.828
C -0.181 -1.338 -1.212
N -0.927 -0.517 -2.042
H 1.556 -0.262 -0.677
H -1.704 2.095 0.687
C -0.227 0.920 -0.323
H -0.642 1.176 1.781
C 1.779 -0.718 1.692
O 0.646 -0.990 1.024
F 1.693 -1.254 2.888
O -0.090 -2.529 -1.278
Cl -2.414 -0.122 0.957
H -1.469 -0.876 -2.811

Structure: O=C1NC(=O)[C@@H](CCl)[C@H]1OC(F)(F)F

17
C5H4F3NO3S
F 0.391 -3.480 0.874
F -0.090 -2.584 -1.029
F 1.927 -2.540 -0.308
H -0.951 0.130 -1.645
O -1.315 2.755 -0.967
N 0.394 2.125 0.442
O 1.867 0.898 1.729
C -0.644 1.904 -0.447
H 0.606 3.038 0.811
C 0.652 -2.469 0.077
C 0.514 -0.149 -0.024
H 1.248 -0.290 -0.819
C 1.037 0.978 0.870
O 0.388 -1.328 0.745
S -2.197 -0.140 0.415
C -0.792 0.398 -0.605
H -3.037 0.755 -0.120

Structure: O=C1NC(=O)[C@@H](OC(F)(F)F)[C@H]1S

26
C11H10FNO3
H -0.731 2.531 1.632
N -1.026 -1.535 -2.693
C -0.097 -0.279 -0.946
C 1.626 0.828 -2.483
H -0.445 1.301 -2.342
O -1.719 -2.089 -0.569
F 2.442 -0.284 -2.320
C 0.100 -0.871 3.244
C -0.286 -0.560 -3.338
C -0.499 1.585 2.101
O -0.091 -0.497 -4.522
O -0.638 0.643 -0.035
H 0.188 0.184 5.110
C 0.020 0.259 4.046
H -0.115 -1.686 1.269
C -0.289 1.487 3.468
H 0.814 -0.736 -0.547
C 0.192 0.416 -2.273
C -0.408 0.445 1.307
H 0.321 -1.833 3.684
H 1.773 1.206 -3.492
H 1.929 1.574 -1.750
H -1.517 -2.262 -3.188
H -0.358 2.374 4.081
C -1.063 -1.411 -1.315
C -0.121 -0.791 1.871

Structure: O=C1NC(=O)[C@H](Oc2ccccc2)[C@H]1CF